Conformers (calculated, gas phase, atoms numbered as in the SMILES, hydrogens last, machine-learned potential, ±0.004 eV):

C=C[C@@H](S[C@]1(C)[C@@H](F)COC[C@@]1(F)[C@@H](O)C(C)=O)P(C)C:

| conformer | shape | energy above the lowest (eV) |
| --- | --- | --- |
| 1 | C1-C2-C3-S4 -7°; C2-C3-S4-C5 -126°; C3-S4-C5-C6 176°; C11-C12-C14-O15 -101°; C12-C14-O15-H35 -64°; S4 on C5 equatorial; C6 on C5 axial; F8 on C7 equatorial; F13 on C12 axial; C14 on C12 equatorial | 0.000 |
| 2 | C1-C2-C3-S4 -32°; C2-C3-S4-C5 -103°; C3-S4-C5-C6 -62°; C11-C12-C14-O15 -161°; C12-C14-O15-H35 89°; S4 on C5 axial; C6 on C5 equatorial; F8 on C7 axial; F13 on C12 equatorial; C14 on C12 axial; hydrogen bond O15-H···O18 2.08 Å | 0.011 |
| 3 | C1-C2-C3-S4 -17°; C2-C3-S4-C5 -87°; C3-S4-C5-C6 155°; C11-C12-C14-O15 50°; C12-C14-O15-H35 121°; S4 on C5 equatorial; C6 on C5 axial; F8 on C7 equatorial; F13 on C12 axial; C14 on C12 equatorial; hydrogen bond O15-H···O18 1.95 Å | 0.015 |
| 4 | C1-C2-C3-S4 137°; C2-C3-S4-C5 -87°; C3-S4-C5-C6 161°; C11-C12-C14-O15 -76°; C12-C14-O15-H35 -52°; S4 on C5 equatorial; C6 on C5 axial; F8 on C7 equatorial; F13 on C12 axial; C14 on C12 equatorial | 0.042 |
| 5 | C1-C2-C3-S4 150°; C2-C3-S4-C5 -68°; C3-S4-C5-C6 153°; C11-C12-C14-O15 67°; C12-C14-O15-H35 133°; hydrogen bond O15-H···O18 1.92 Å | 0.099 |

C=C[C@@H](S[C@]1(C)[C@@H](F)COC[C@@]1(F)[C@H](O)C(C)=O)P(C)C:

| conformer | shape | energy above the lowest (eV) |
| --- | --- | --- |
| 1 | C1-C2-C3-S4 -13°; C2-C3-S4-C5 -93°; C3-S4-C5-C6 167°; C11-C12-C14-O15 41°; C12-C14-O15-H35 -115°; S4 on C5 equatorial; C6 on C5 axial; F8 on C7 equatorial; F13 on C12 axial; C14 on C12 equatorial; hydrogen bond O15-H···O18 1.93 Å | 0.000 |
| 2 | C1-C2-C3-S4 126°; C2-C3-S4-C5 -88°; C3-S4-C5-C6 -5°; C11-C12-C14-O15 44°; C12-C14-O15-H35 -117°; S4 on C5 equatorial; C6 on C5 axial; F8 on C7 equatorial; F13 on C12 axial; C14 on C12 equatorial; hydrogen bond O15-H···O18 1.93 Å | 0.047 |
| 3 | C1-C2-C3-S4 131°; C2-C3-S4-C5 -93°; C3-S4-C5-C6 39°; C11-C12-C14-O15 40°; C12-C14-O15-H35 -115°; S4 on C5 equatorial; C6 on C5 axial; F8 on C7 equatorial; F13 on C12 axial; C14 on C12 equatorial; hydrogen bond O15-H···O18 1.94 Å | 0.061 |
| 4 | C1-C2-C3-S4 -10°; C2-C3-S4-C5 -128°; C3-S4-C5-C6 -44°; C11-C12-C14-O15 65°; C12-C14-O15-H35 -124°; S4 on C5 equatorial; C6 on C5 axial; F8 on C7 equatorial; F13 on C12 axial; C14 on C12 equatorial; hydrogen bond O15-H···O18 1.90 Å | 0.146 |